Calculated positions (Å), molecules relaxed and distorted. Atoms in the order of the SMILES, hydrogens last

## COCOC(=S)Cc1ccc(C(F)(F)F)cc1

136.1 kJ/mol higher:
atom x y z
C1 -0.096 2.145 -2.620
O2 -0.972 3.093 -2.023
C3 -0.777 3.223 -0.676
O4 -1.291 2.028 -0.042
C5 -1.115 1.886 1.264
S6 -0.432 2.984 2.260
C7 -1.610 0.530 1.703
C8 -0.679 -0.543 1.193
C9 0.415 -0.985 1.736
C10 1.345 -1.840 1.446
C11 1.103 -2.449 0.223
C12 2.047 -3.471 -0.334
F13 1.426 -4.634 -0.580
F14 3.063 -3.731 0.490
F15 2.575 -3.069 -1.500
C16 -0.026 -2.114 -0.520
C17 -0.911 -1.163 -0.035
H18 0.945 2.414 -2.424
H19 -0.288 1.141 -2.241
H20 -0.286 2.177 -3.687
H21 -1.344 4.077 -0.317
H22 0.277 3.311 -0.400
H23 -1.660 0.516 2.788
H24 -2.610 0.381 1.295
H25 0.640 -0.404 2.876
H26 2.221 -2.106 2.019
H27 -0.209 -2.598 -1.470
H28 -1.786 -0.897 -0.611

Relaxed:
atom x y z
C1 -0.096 2.145 -2.620
O2 -0.972 3.093 -2.023
C3 -0.777 3.223 -0.676
O4 -1.291 2.028 -0.042
C5 -1.115 1.886 1.264
S6 -0.432 2.984 2.260
C7 -1.610 0.530 1.703
C8 -0.679 -0.543 1.193
C9 0.453 -0.888 1.926
C10 1.345 -1.840 1.446
C11 1.103 -2.449 0.223
C12 2.047 -3.471 -0.334
F13 1.426 -4.634 -0.580
F14 3.063 -3.731 0.490
F15 2.575 -3.069 -1.500
C16 -0.026 -2.114 -0.520
C17 -0.911 -1.163 -0.035
H18 0.945 2.414 -2.424
H19 -0.288 1.141 -2.241
H20 -0.286 2.177 -3.687
H21 -1.344 4.077 -0.317
H22 0.277 3.311 -0.400
H23 -1.660 0.516 2.788
H24 -2.610 0.381 1.295
H25 0.640 -0.404 2.876
H26 2.221 -2.106 2.019
H27 -0.209 -2.598 -1.470
H28 -1.786 -0.897 -0.611

## C[S@@](=O)COC(=N)CBr

Relaxed:
atom x y z
C1 1.454 1.462 -2.173
S2 -0.082 0.664 -1.683
O3 -0.529 -0.161 -2.827
C4 0.749 -0.477 -0.530
O5 -0.209 -1.133 0.275
C6 -0.641 -0.433 1.353
N7 -0.190 0.711 1.629
C8 -1.680 -1.273 2.045
Br9 -2.357 -0.459 3.653
H10 1.205 2.114 -3.006
H11 2.166 0.706 -2.498
H12 1.841 2.045 -1.341
H13 1.467 0.068 0.080
H14 1.211 -1.239 -1.152
H15 -0.627 1.067 2.474
H16 -1.256 -2.233 2.320
H17 -2.524 -1.432 1.381

111.5 kJ/mol higher:
atom x y z
C1 1.355 1.458 -2.235
S2 -0.107 0.632 -1.698
O3 -0.538 -0.176 -2.758
C4 0.703 -0.505 -0.537
O5 -0.239 -1.103 0.234
C6 -0.580 -0.419 1.321
N7 -0.283 0.695 1.614
C8 -1.674 -1.227 2.048
Br9 -2.374 -0.486 3.577
H10 1.157 2.193 -2.982
H11 2.138 0.689 -2.490
H12 1.835 2.033 -1.349
H13 1.472 0.011 0.078
H14 1.208 -1.244 -1.127
H15 -0.665 1.039 2.493
H16 -1.299 -2.293 2.438
H17 -2.541 -1.427 1.339